Calculated geometry and vibrations (gas phase, Å, at the energy minimum):

CC(=O)Oc1cnc(C2CC2)nc1, C9H10N2O2:

23
CC(=O)Oc1cnc(C2CC2)nc1 C9H10N2O2
C -1.186 3.832 -2.526
C -0.592 2.901 -1.517
O 0.234 3.169 -0.694
O -1.141 1.654 -1.656
C -0.723 0.672 -0.774
C -1.670 -0.006 -0.033
N -1.338 -1.010 0.778
C -0.039 -1.324 0.842
C 0.335 -2.427 1.745
C 1.491 -3.322 1.369
C 1.648 -2.348 2.487
N 0.944 -0.722 0.157
C 0.599 0.274 -0.650
H -0.707 4.801 -2.446
H -2.254 3.926 -2.345
H -1.055 3.424 -3.526
H -2.716 0.263 -0.100
H -0.504 -2.875 2.255
H 1.395 -4.370 1.607
H 1.987 -3.087 0.440
H 1.660 -2.722 3.499
H 2.247 -1.471 2.296
H 1.387 0.766 -1.206

Frequencies (harmonic, cm-1): 36, 47, 65, 89, 92, 144, 190, 271, 301, 362, 417, 431, 441, 542, 547, 596, 643, 658, 756, 799, 806, 842, 846, 911, 926, 938, 967, 978, 1027, 1054, 1058, 1072, 1080, 1090, 1137, 1207, 1213, 1220, 1240, 1251, 1263, 1312, 1406, 1411, 1427, 1462, 1480, 1487, 1494, 1508, 1607, 1639, 1830, 3068, 3143, 3151, 3154, 3181, 3186, 3193, 3211, 3243, 3255
Zero-point energy: 474.9 kJ/mol
Entropy at 298.15 K (vibrations below 60 cm^-1 counted as 60): 458.5 J/(mol K)
Rotational constants (GHz): 2.700, 0.379, 0.354

CS(=O)(=O)[C@@H](O)Cc1ccc(C(F)(F)F)cc1, C10H11F3O3S:

28
CS(=O)(=O)[C@@H](O)Cc1ccc(C(F)(F)F)cc1 C10H11F3O3S
C -2.858 2.872 -1.089
S -1.481 2.114 -0.289
O -1.091 2.923 0.831
O -0.520 1.761 -1.298
C -2.177 0.566 0.344
O -2.446 -0.275 -0.738
C -1.271 -0.041 1.419
C 0.041 -0.562 0.897
C 1.189 0.227 0.939
C 2.393 -0.248 0.437
C 2.453 -1.521 -0.117
C 3.757 -2.066 -0.617
F 4.365 -2.819 0.313
F 3.592 -2.846 -1.692
F 4.614 -1.098 -0.953
C 1.318 -2.322 -0.164
C 0.119 -1.841 0.345
H -3.592 3.157 -0.342
H -2.461 3.751 -1.590
H -3.268 2.172 -1.812
H -3.134 0.835 0.792
H -1.616 -0.408 -1.213
H -1.105 0.712 2.189
H -1.840 -0.859 1.863
H 1.135 1.226 1.352
H 3.277 0.371 0.468
H 1.371 -3.312 -0.594
H -0.764 -2.466 0.319

Frequencies (harmonic, cm-1): 6, 28, 40, 59, 87, 117, 150, 187, 195, 216, 232, 262, 314, 320, 353, 378, 405, 420, 420, 431, 466, 499, 521, 580, 585, 602, 644, 646, 706, 747, 772, 795, 826, 860, 877, 918, 972, 976, 981, 995, 998, 1039, 1091, 1122, 1134, 1171, 1176, 1197, 1208, 1210, 1237, 1271, 1288, 1339, 1348, 1356, 1359, 1362, 1384, 1430, 1453, 1460, 1466, 1481, 1561, 1629, 1670, 3060, 3063, 3086, 3118, 3171, 3180, 3182, 3190, 3208, 3215, 3754
Zero-point energy: 539.8 kJ/mol
Entropy at 298.15 K (vibrations below 60 cm^-1 counted as 60): 539.5 J/(mol K)
Rotational constants (GHz): 1.010, 0.197, 0.189

CC(C)(C)C(=O)Cc1ccc(Cl)cc1, C12H15ClO:

29
CC(C)(C)C(=O)Cc1ccc(Cl)cc1 C12H15ClO
C -2.921 0.871 0.536
C -1.480 1.243 0.208
C -0.587 0.998 1.427
C -1.410 2.721 -0.193
C -0.998 0.411 -0.976
O -1.756 -0.278 -1.625
C 0.480 0.441 -1.344
C 1.211 -0.740 -0.744
C 0.745 -2.041 -0.940
C 1.414 -3.127 -0.390
C 2.562 -2.910 0.361
Cl 3.400 -4.260 1.048
C 3.048 -1.627 0.567
C 2.365 -0.550 0.012
H -2.999 -0.180 0.809
H -3.573 1.042 -0.318
H -3.271 1.476 1.373
H -0.581 -0.055 1.708
H -0.968 1.574 2.270
H 0.443 1.306 1.250
H -1.773 3.335 0.631
H -0.391 3.036 -0.418
H -2.033 2.919 -1.065
H 0.532 0.393 -2.432
H 0.955 1.364 -1.016
H -0.152 -2.203 -1.523
H 1.053 -4.134 -0.542
H 3.943 -1.477 1.152
H 2.741 0.452 0.173

Frequencies (harmonic, cm-1): 27, 36, 51, 88, 139, 197, 212, 229, 262, 265, 283, 299, 347, 354, 368, 372, 402, 417, 454, 499, 570, 624, 642, 689, 712, 782, 822, 846, 851, 875, 943, 955, 960, 965, 966, 992, 1035, 1040, 1049, 1100, 1121, 1126, 1199, 1212, 1218, 1239, 1266, 1290, 1309, 1325, 1352, 1400, 1406, 1431, 1440, 1479, 1486, 1488, 1491, 1507, 1513, 1524, 1530, 1620, 1644, 1752, 3032, 3034, 3042, 3062, 3110, 3110, 3114, 3117, 3119, 3123, 3134, 3176, 3192, 3211, 3213
Zero-point energy: 633.3 kJ/mol
Entropy at 298.15 K (vibrations below 60 cm^-1 counted as 60): 496.6 J/(mol K)
Rotational constants (GHz): 1.455, 0.272, 0.265

NC=C=CCCCO, C6H11NO:

19
NC=C=CCCCO C6H11NO
N -1.018 2.017 2.023
C -0.179 0.919 2.282
C -0.110 -0.177 1.559
C -0.031 -1.252 0.814
C 0.952 -1.398 -0.319
C 0.314 -1.120 -1.686
C -0.416 0.215 -1.737
O 0.387 1.305 -1.309
H -1.357 2.045 1.073
H -0.591 2.897 2.264
H 0.390 0.992 3.200
H -0.739 -2.063 0.969
H 1.374 -2.404 -0.317
H 1.779 -0.705 -0.162
H -0.401 -1.908 -1.934
H 1.097 -1.138 -2.446
H -0.706 0.443 -2.760
H -1.328 0.159 -1.136
H 0.584 1.170 -0.377

Frequencies (harmonic, cm-1): 47, 62, 130, 175, 199, 223, 281, 334, 400, 442, 492, 552, 603, 728, 770, 798, 852, 885, 909, 986, 1011, 1058, 1101, 1120, 1179, 1192, 1213, 1232, 1293, 1333, 1366, 1380, 1401, 1429, 1481, 1494, 1505, 1514, 1659, 2019, 3021, 3034, 3050, 3084, 3097, 3107, 3118, 3170, 3540, 3642, 3785
Zero-point energy: 433.6 kJ/mol
Entropy at 298.15 K (vibrations below 60 cm^-1 counted as 60): 398.4 J/(mol K)
Rotational constants (GHz): 2.947, 1.371, 1.031